Enthalpies of isomers (computed, isolated molecules, 298.15 K)

C8H14O3S (±0.01 eV):

isomer,ΔH relative to the lowest isomer listed (eV)
C=C(CO/C=C/COC)[S@@](C)=O,0.000
C=C(CO/C=C\COC)[S@@](C)=O,0.059

C15H28N2O5S (±0.014 eV):

isomer,ΔH relative to the lowest isomer listed (eV)
CO[C@@H](C)OC1(S(=O)(=O)N[C@@H]2CCC[C@@H]3OCNCC[C@@H]32)CC1,0.000
CO[C@@H](C)OC1(S(=O)(=O)N[C@H]2CCC[C@H]3OCNCC[C@@H]23)CC1,0.038
CO[C@@H](C)OC1(S(=O)(=O)N[C@@H]2CCC[C@@H]3OCNCC[C@H]32)CC1,0.050
CO[C@@H](C)OC1(S(=O)(=O)N[C@H]2CCC[C@@H]3OCNCC[C@@H]23)CC1,0.087

C15H28F3NOSi (±0.013 eV):

isomer,ΔH relative to the lowest isomer listed (eV)
CC(=O)[C@@]1(C)CCC[C@H](C(F)(F)F)CC[C@@H]1N[Si](C)(C)C,0.000
CC(=O)[C@@]1(C)CCC[C@H](C(F)(F)F)CC[C@H]1N[Si](C)(C)C,0.006
CC(=O)[C@@]1(C)CCC[C@@H](C(F)(F)F)CC[C@H]1N[Si](C)(C)C,0.061
CC(=O)[C@@]1(C)CCC[C@@H](C(F)(F)F)CC[C@@H]1N[Si](C)(C)C,0.087

C11H10BrNO2 (±0.03 eV):

isomer,ΔH relative to the lowest isomer listed (eV)
N#Cc1ccc([C@@H](Br)CCC(=O)O)cc1,0.000
CC(=O)O[C@@H](Br)Cc1ccc(C#N)cc1,0.361
N#Cc1ccc(CC(=O)C[C@@H](O)Br)cc1,0.732
N#Cc1ccc([C@@H](O)CC(=O)CBr)cc1,0.918
O=[N+]([O-])c1ccc(/C(=C/Br)C2CC2)cc1,4.605
CC#CC[C@@H](Br)c1ccc([N+](=O)[O-])cc1,4.692

C12H14OS (±0.01 eV):

isomer,ΔH relative to the lowest isomer listed (eV)
C=CO[C@@H](/C=C\S)c1ccc(C)cc1,0.000
C=CO[C@@H](/C=C/S)c1ccc(C)cc1,0.015

C11H13FO (±0.02 eV):

isomer,ΔH relative to the lowest isomer listed (eV)
O[C@@H]1CC[C@H](c2ccc(F)cc2)C1,0.000
C=CCC[C@@H](O)c1ccc(F)cc1,0.666
CC(C)[C@@H]1O[C@H]1c1ccc(F)cc1,0.911
OCC[C@@H]1C[C@H]1c1ccc(F)cc1,0.989
FC[C@@H]1CC[C@H]1Oc1ccccc1,1.060
COc1ccc([C@@H]2C[C@H]2CF)cc1,1.304
COC[C@@H]1C[C@@H]1c1ccc(F)cc1,1.397
C=C[C@@H](F)C[C@@H](C=C)c1ccco1,1.854

C12H14F3N3OS (±0.013 eV):

isomer,ΔH relative to the lowest isomer listed (eV)
FC(F)(F)O[C@@H]1C[C@@H]2NCSC[C@@]21Cc1cccnn1,0.000
FC(F)(F)O[C@@H]1C[C@H]2NCSC[C@]21Cc1cccnn1,0.044
FC(F)(F)O[C@@H]1C[C@@H]2NCSC[C@]21Cc1cccnn1,0.367
FC(F)(F)O[C@@H]1C[C@H]2NCSC[C@@]21Cc1cccnn1,0.387

C10H10O2S (±0.01 eV):

isomer,ΔH relative to the lowest isomer listed (eV)
O=C1O[C@@H](S)C[C@@H]1c1ccccc1,0.000
O=C1O[C@@H](S)C[C@H]1c1ccccc1,0.028